Distorted molecules: calculated positions (Å) and forces (eV/Å, ±0.009); atoms in the order of the SMILES, hydrogens last

CC[C@H](O)/C=C/C(C)C

Energy above the relaxed shape: 2.432 eV

atom	x (Å)	y (Å)	z (Å)	Fx (eV/Å)	Fy (eV/Å)	Fz (eV/Å)
C1	0.741	-2.178	-1.989	-0.016	-0.007	0.034
C2	-0.732	-1.820	-2.123	0.076	0.115	-0.002
C3	-1.314	-1.250	-0.842	0.004	-0.173	0.324
O4	-2.719	-1.120	-1.067	0.141	0.093	0.056
C5	-0.719	0.072	-0.474	-3.839	-0.717	-7.993
C6	-0.136	0.562	0.468	3.275	-5.929	11.255
C7	0.494	1.632	1.085	1.013	3.801	-0.468
C8	-0.174	2.167	2.349	-0.220	-0.286	-0.044
C9	1.999	1.478	1.302	-0.057	-0.275	-0.122
H10	1.342	-1.301	-1.753	-0.001	-0.001	-0.001
H11	0.892	-2.907	-1.191	0.004	0.010	-0.012
H12	1.120	-2.610	-2.913	0.003	0.006	-0.006
H13	-0.879	-1.089	-2.921	-0.003	-0.011	0.006
H14	-1.317	-2.701	-2.388	-0.014	0.006	0.039
H15	-1.133	-1.959	-0.024	0.038	0.072	0.067
H16	-3.092	-0.659	-0.313	-0.025	-0.026	0.001
H17	-0.818	0.859	-1.218	-0.565	-0.154	-1.159
H18	-0.027	-0.484	1.416	-0.188	2.286	-1.962
H19	0.328	2.343	0.271	0.501	1.319	0.174
H20	-0.035	1.468	3.177	-0.005	-0.052	-0.066
H21	0.260	3.122	2.643	0.045	-0.034	-0.091
H22	-1.244	2.305	2.201	0.005	0.011	0.011
H23	2.492	1.125	0.398	0.012	0.004	0.003
H24	2.448	2.428	1.592	-0.114	-0.014	-0.025
H25	2.196	0.757	2.097	-0.068	-0.044	-0.020

Bond to hydrogen, length, relaxed length, force on H away from its neighbour:
C1–H10 1.089 1.089 -0.002
C1–H11 1.091 1.091 -0.015
C1–H12 1.088 1.088 0.004
C2–H13 1.092 1.092 -0.011
C2–H14 1.090 1.090 -0.007
C3–H15 1.098 1.098 0.010
O4–H16 0.959 0.959 -0.002
C5–H17 1.088 1.088 0.733
C6–H18 1.416 1.088 -3.017
C7–H19 1.093 1.093 0.652
C8–H20 1.092 1.092 -0.017
C8–H21 1.089 1.089 -0.036
C8–H22 1.089 1.089 -0.005
C9–H23 1.089 1.089 0.002
C9–H24 1.090 1.090 -0.066
C9–H25 1.091 1.091 0.002

C=C[C@H](OC/C=C\c1ccncc1)C(=O)OC

Energy above the relaxed shape: 1.935 eV

atom	x (Å)	y (Å)	z (Å)	Fx (eV/Å)	Fy (eV/Å)	Fz (eV/Å)
C1	-1.099	3.152	2.572	-0.015	0.358	-0.983
C2	-0.745	2.702	1.352	-0.423	-0.157	1.161
C3	-0.551	1.234	1.038	3.188	1.587	2.300
O4	-0.738	0.501	2.168	-1.165	0.466	1.840
C5	-0.797	-0.862	1.978	3.078	-1.038	-2.435
C6	-1.914	-1.344	1.182	-4.242	-0.048	-1.585
C7	-1.966	-1.661	-0.146	2.166	-0.483	1.046
C8	-0.728	-1.807	-0.986	-1.633	3.295	-2.899
C9	0.454	-2.412	-0.683	-1.046	-2.786	4.698
C10	1.533	-2.482	-1.485	1.027	0.714	-0.997
N11	1.554	-1.818	-2.636	0.836	-0.826	-0.428
C12	0.445	-1.212	-3.013	-1.061	2.638	-1.834
C13	-0.732	-1.042	-2.275	4.894	-5.206	3.873
C14	0.921	1.039	0.604	0.057	-0.153	-0.739
O15	1.832	0.482	1.192	-1.407	0.980	-0.749
O16	1.014	1.584	-0.647	1.019	-0.513	1.525
C17	2.355	1.470	-1.124	-1.125	2.307	-4.235
H18	-1.342	2.488	3.380	0.156	-0.130	0.128
H19	-1.218	4.231	2.727	0.061	-0.519	-0.029
H20	-0.586	3.395	0.555	0.185	0.196	-0.403
H21	-1.157	0.932	0.290	-1.943	-0.897	-2.751
H22	0.193	-1.212	1.527	-1.211	0.486	0.247
H23	-0.768	-1.323	2.891	-0.308	-0.840	2.598
H24	-2.983	-1.269	1.626	1.960	-0.021	-0.350
H25	-2.882	-1.880	-0.676	-0.201	0.094	0.276
H26	0.505	-3.006	0.332	-0.119	1.171	-2.055
H27	2.421	-3.018	-1.170	-0.014	0.105	-0.179
H28	0.511	-0.639	-4.004	-0.022	-1.008	1.389
H29	-1.531	-0.575	-2.594	-3.778	2.387	-1.624
H30	2.613	0.462	-1.294	0.202	-1.106	-0.296
H31	3.098	1.937	-0.546	0.528	0.645	1.165
H32	2.296	2.085	-2.167	0.357	-1.699	2.326

Bond to hydrogen, length, relaxed length, force on H away from its neighbour:
C1–H18 1.074 1.079 0.141
C1–H19 1.097 1.080 -0.521
C2–H20 1.068 1.081 0.455
C3–H21 1.009 1.098 3.475
C5–H22 1.143 1.087 -1.295
C5–H23 1.023 1.087 2.688
C6–H24 1.160 1.083 -1.942
C7–H25 1.081 1.085 0.016
C9–H26 1.177 1.080 -2.368
C10–H27 1.084 1.082 -0.115
C12–H28 1.147 1.083 -1.705
C13–H29 0.979 1.082 4.752
C17–H30 1.054 1.086 1.155
C17–H31 1.051 1.087 1.301
C17–H32 1.212 1.084 -2.881